**Bond lengths and angles of CC(=O)C1=C[C@@H](c2ccc(C#N)cc2)C1, computed (isolated molecules, atoms numbered as in the SMILES, hydrogens last)**

| bond | length (Å) |
| --- | --- |
| C1-C2 | 1.506 |
| C2=O3 | 1.216 |
| C2-C4 | 1.473 |
| C4=C5 | 1.346 |
| C5-C6 | 1.518 |
| C6-C7 | 1.500 |
| C7:C8 | 1.398 |
| C8:C9 | 1.385 |
| C9:C10 | 1.397 |
| C10-C11 | 1.434 |
| C11#N12 | 1.158 |
| C10:C13 | 1.394 |
| C13:C14 | 1.389 |
| C6-C15 | 1.575 |
| C15-C4 | 1.511 |
| C14:C7 | 1.394 |

| angle | value (degrees) |
| --- | --- |
| C1-C2-O3 | 122.6 |
| C1-C2-C4 | 117.4 |
| O3-C2-C4 | 120.0 |
| C2-C4-C5 | 134.2 |
| C2-C4-C15 | 131.2 |
| C5-C4-C15 | 94.6 |
| C4-C5-C6 | 94.1 |
| C5-C6-C7 | 117.1 |
| C5-C6-C15 | 85.6 |
| C7-C6-C15 | 116.9 |
| C6-C7-C8 | 120.5 |
| C6-C7-C14 | 120.7 |
| C8-C7-C14 | 118.8 |
| C7-C8-C9 | 120.9 |